Calculated vibrations (gas phase, harmonic)

**O=C/C=C(/O)CC(=O)O, C5H6O4**

Vibrational wavenumbers, cm⁻¹: 28, 53, 142, 160, 251, 272, 366, 393, 452, 513, 584, 669, 678, 766, 793, 847, 848, 948, 954, 1026, 1048, 1179, 1231, 1272, 1319, 1343, 1411, 1432, 1449, 1496, 1654, 1735, 1789, 2950, 3079, 3104, 3202, 3516, 3762
Zero-point energy: 291.4 kJ/mol
Entropy at 298.15 K (vibrations below 60 cm^-1 counted as 60): 391.0 J/(mol K)
Rotational constants (GHz): 2.824, 1.073, 0.781

**O=C/C=C(\O)CC(=O)O, C5H6O4**

Vibrational wavenumbers, cm⁻¹: 33, 54, 93, 211, 270, 288, 326, 394, 523, 531, 580, 661, 693, 781, 838, 901, 934, 943, 968, 1030, 1075, 1161, 1198, 1226, 1317, 1403, 1408, 1424, 1458, 1465, 1658, 1707, 1830, 3009, 3079, 3132, 3222, 3231, 3769
Zero-point energy: 292.0 kJ/mol
Entropy at 298.15 K (vibrations below 60 cm^-1 counted as 60): 389.6 J/(mol K)
Rotational constants (GHz): 4.484, 0.812, 0.807

**O=C/C=C(/O)Cc1ccc(Cl)cc1, C10H9ClO2**

Vibrational wavenumbers, cm⁻¹: 25, 56, 66, 110, 148, 175, 241, 270, 313, 349, 378, 393, 416, 465, 494, 518, 594, 642, 695, 734, 770, 816, 820, 846, 858, 892, 955, 969, 994, 1020, 1038, 1055, 1118, 1120, 1169, 1199, 1224, 1227, 1302, 1323, 1335, 1348, 1432, 1441, 1459, 1477, 1531, 1622, 1644, 1654, 1744, 2943, 3069, 3153, 3156, 3185, 3197, 3211, 3213, 3803
Zero-point energy: 439.1 kJ/mol
Entropy at 298.15 K (vibrations below 60 cm^-1 counted as 60): 459.2 J/(mol K)
Rotational constants (GHz): 1.456, 0.346, 0.301

**O=C/C=C(/O)Cc1ccncc1, C9H9NO2**

Vibrational wavenumbers, cm⁻¹: 23, 64, 85, 118, 189, 231, 249, 323, 376, 385, 461, 472, 512, 529, 671, 678, 748, 771, 810, 818, 862, 892, 899, 956, 985, 1007, 1009, 1020, 1054, 1095, 1105, 1163, 1225, 1232, 1245, 1266, 1323, 1336, 1375, 1432, 1447, 1459, 1476, 1531, 1611, 1644, 1657, 1745, 2947, 3072, 3156, 3160, 3171, 3174, 3196, 3208, 3804
Zero-point energy: 433.4 kJ/mol
Entropy at 298.15 K (vibrations below 60 cm^-1 counted as 60): 429.2 J/(mol K)
Rotational constants (GHz): 1.611, 0.660, 0.512

**O=CC/C(O)=C\[SiH3], C4H8O2Si**

Vibrational wavenumbers, cm⁻¹: 36, 62, 80, 168, 193, 262, 404, 423, 485, 611, 644, 673, 700, 760, 840, 854, 894, 959, 963, 977, 996, 1041, 1187, 1237, 1296, 1357, 1414, 1429, 1447, 1699, 1767, 2231, 2236, 2257, 2971, 3006, 3120, 3140, 3660
Zero-point energy: 290.0 kJ/mol
Entropy at 298.15 K (vibrations below 60 cm^-1 counted as 60): 390.1 J/(mol K)
Rotational constants (GHz): 4.579, 1.114, 0.941